A distorted molecule, calculated forces (eV/Å, ±0.009) and positions (Å). Atoms in the order of the SMILES, hydrogens last

COC(CO)(CC(N)=O)OC:

Energy above the relaxed shape: 6.354 eV

C1: force (-0.551, 0.887, -0.091); at (2.021, 0.311, 1.034)
O2: force (1.126, -0.262, 2.040); at (0.667, -0.178, 0.815)
C3: force (4.071, 3.383, -1.536); at (-0.076, 0.417, -0.170)
C4: force (-11.552, -3.033, -0.492); at (0.878, 0.510, -1.521)
O5: force (0.695, -5.490, -2.709); at (1.296, -0.717, -1.761)
C6: force (1.321, -5.432, 4.083); at (-1.314, -0.280, -0.263)
C7: force (3.072, 10.531, 38.164); at (-1.094, -1.892, -0.837)
N8: force (0.508, 0.092, 1.641); at (-0.824, -2.658, 0.275)
O9: force (-3.070, -7.700, -37.003); at (-1.173, -2.039, -1.808)
O10: force (-1.105, 0.582, 1.667); at (-0.238, 1.822, 0.059)
C11: force (-0.244, -5.353, -1.504); at (-1.017, 2.164, 1.271)
H12: force (0.090, 0.503, 0.253); at (2.631, -0.112, 0.225)
H13: force (-0.422, 0.084, -0.428); at (2.379, -0.094, 1.994)
H14: force (-0.141, -1.916, -0.365); at (2.064, 1.466, 1.102)
H15: force (5.148, 4.902, 0.646); at (1.573, 1.148, -1.465)
H16: force (2.040, 0.173, 1.145); at (0.027, 0.797, -2.303)
H17: force (2.019, 2.352, 1.728); at (0.643, -1.315, -2.308)
H18: force (-3.628, 2.378, -3.409); at (-1.892, 0.043, -0.974)
H19: force (-0.009, 0.578, -1.447); at (-1.732, -0.412, 0.783)
H20: force (-1.065, -0.915, -2.871); at (-0.398, -2.227, 1.179)
H21: force (0.526, -1.108, 0.395); at (-0.526, -3.559, -0.005)
H22: force (0.365, -0.190, -0.188); at (-2.087, 1.929, 1.151)
H23: force (0.041, 0.326, -0.291); at (-0.652, 1.590, 2.137)
H24: force (0.765, 4.628, 0.574); at (-0.979, 3.135, 1.414)

Bond to hydrogen, length, relaxed length, force on H away from its neighbour:
C1–H12 1.098 1.089 -0.330
C1–H13 1.102 1.086 -0.541
C1–H14 1.158 1.091 -1.938
C4–H15 0.945 1.088 7.133
C4–H16 1.191 1.091 -2.168
O5–H17 1.041 0.961 -3.526
C6–H18 0.972 1.087 5.444
C6–H19 1.134 1.089 -1.399
N8–H20 1.088 1.005 -3.164
N8–H21 0.989 1.005 1.056
C11–H22 1.102 1.091 -0.293
C11–H23 1.101 1.090 -0.385
C11–H24 0.982 1.087 4.688